Heats of reaction (calculated, gas phase, 298.15 K, ±3 kJ/mol):

| reaction | type | ΔH (kJ/mol) | Gibbs energy of reaction (kJ/mol) | log10 K |
| --- | --- | --- | --- | --- |
| NCc1cccc2cc[nH]c12 + O[N+](=O)[O-] -> NCc1cccc2cc([N+](=O)[O-])[nH]c12 + O | nitration of the aromatic ring with nitric acid | -126.6 | -120.9 | 21.2 |
| NC=COCOC(F)(F)F + Cl -> NC(Cl)COCOC(F)(F)F | addition of hydrogen chloride to the C=C bond | -60.6 | -13.4 | 2.4 |
| COC(=O)c1cccc(S(=O)(=O)NCC2CC2)c1 + [H][H] -> COC(=O)c1cccc(S(=O)(=O)NCC(C)C)c1 | opening of the three-membered ring with hydrogen | -156.7 | -123.6 | 21.7 |
| O=C(Nc1cccnc1)C1CCCC1 + ClCl -> O=C(Nc1ccc(Cl)nc1)C1CCCC1 + Cl | chlorination of the aromatic ring | -126.9 | -124.3 | 21.8 |
| C=CC1CNC1=O + O -> CC(O)C1CNC1=O | addition of water to the C=C bond | -61.8 | -11.8 | 2.1 |